Isomers, computed (isolated molecules, 298.15 K, ±0.009 eV)

C7H8ClN

isomer: ΔH relative to the lowest isomer listed (eV)
CC#C/N=C/C=C/CCl: 0.000
CC#C/N=C\C=C\CCl: 0.039
CC#C/N=C/C=C\CCl: 0.087
CC#C/N=C\C=C/CCl: 0.131

C7H9Br

C#CC[C@H]1CC[C@@H]1Br: 0.000
C#CC[C@H]1CC[C@H]1Br: 0.063

C11H18BNO3Si

Cc1cc(/C=N/O)cc([Si](C)(C)CB(O)O)c1: 0.000
Cc1cc(/C=N\O)cc([Si](C)(C)CB(O)O)c1: 0.084

C7H8FNO2

O=[N+]([O-])/C=C/C=C/C=C/CF: 0.000
O=[N+]([O-])/C=C/C=C\C=C\CF: 0.072
O=[N+]([O-])/C=C/C=C/C=C\CF: 0.096
O=[N+]([O-])/C=C/C=C\C=C/CF: 0.172